**Bond dissociation enthalpies of CSCC=CC(=O)CCN, computed (isolated molecules, 298.15 K, ±0.02 eV)**

| bond | radicals formed | bond dissociation enthalpy (eV) |
| --- | --- | --- |
| C-S | C[S] + [CH2]C=CC(=O)CCN | 2.463 |
| C-S | [CH3] + NCCC(=O)C=CC[S] | 3.256 |
| C-C | [CH2]C(=O)C=CCSC + [CH2]N | 3.394 |
| C-H | CS[CH]C=CC(=O)CCN + [H] | 3.509 |
| C-C | CSCC=C[C]=O + [CH2]CN | 3.688 |
| C-N | [CH2]CC(=O)C=CCSC + [NH2] | 3.756 |
| C-H | CSCC=CC(=O)C[CH]N + [H] | 3.990 |
| C-H | CSCC=CC(=O)[CH]CN + [H] | 4.062 |
| C-C | [CH2]SC + [CH]=CC(=O)CCN | 4.087 |
| C-H | [CH2]SCC=CC(=O)CCN + [H] | 4.092 |
| C-C | [CH]=CCSC + NCC[C]=O | 4.209 |
| N-H | CSCC=CC(=O)CC[NH] + [H] | 4.398 |
| C-H | CSC[C]=CC(=O)CCN + [H] | 4.710 |
| C-H | CSCC=[C]C(=O)CCN + [H] | 4.750 |